Geometry (calculated, isolated molecules, Å, at the energy minimum):

36
C11H17NO6S
H -1.688 -4.434 0.952
O -0.494 0.682 0.004
H 1.195 1.161 -3.043
C -0.204 1.159 1.306
C 1.284 4.258 2.557
O 2.727 -0.667 -1.584
C -1.276 -2.090 -1.384
H 0.479 -1.357 -2.354
H 2.565 2.100 -2.390
C -2.482 -1.707 -0.514
H -3.370 -1.455 -1.087
O -2.787 -2.878 0.246
C 0.363 -0.298 -0.509
H -0.821 -0.171 -2.263
C -0.302 -0.956 -1.709
C 1.611 1.632 -2.157
H 0.930 2.347 -1.703
O 2.505 1.035 0.211
H -1.651 -2.464 -2.337
S 1.981 0.391 -0.962
O 0.751 2.930 2.475
H -0.717 -4.192 -1.198
O 0.337 3.292 0.297
N -0.527 -1.971 2.594
H 1.561 4.395 3.595
H 0.649 -1.025 0.262
H 0.505 0.522 1.829
H -1.136 1.167 1.873
C -0.978 -2.629 1.757
H 0.534 4.985 2.257
H 0.400 -3.119 -0.364
C 0.330 2.574 1.261
C -1.539 -3.408 0.627
C -0.647 -3.277 -0.617
H -2.242 -0.881 0.158
H 2.153 4.347 1.911

Structure: COC(=O)CO[C@@H](C[C@@H]1CO[C@H](C#N)C1)S(C)(=O)=O

36
C11H17NO6S
H 0.260 2.240 1.150
H -1.348 3.551 -2.807
C 1.294 1.694 2.968
S 1.239 -2.070 -1.590
O -1.098 -1.035 -0.894
C 0.678 -3.645 -1.022
H -2.833 3.402 -3.789
H -0.030 -1.957 1.176
O -1.225 1.733 -0.918
C -1.652 1.122 -1.864
C -2.340 3.112 -2.869
O 0.841 -1.937 -2.965
H 1.150 -4.372 -1.678
N 3.638 0.583 3.449
C 0.849 1.409 1.525
H 0.997 -3.797 0.004
H -2.595 -0.751 -2.209
O 0.308 1.106 3.790
H -1.032 0.369 1.339
C 2.617 1.088 3.247
H 1.703 1.267 0.863
C 0.272 -0.879 -0.627
C 0.496 -1.052 0.863
H 1.343 2.753 3.208
H 0.656 0.085 -0.977
O 2.614 -1.900 -1.224
H 0.767 -0.876 3.420
C -0.004 -0.137 3.169
H -0.959 -0.469 3.566
O -2.245 1.681 -2.920
H 1.562 -1.196 1.052
H -2.924 3.417 -2.005
H -0.991 -0.609 -2.929
C -0.019 0.140 1.661
C -1.586 -0.379 -2.044
H -0.403 -3.687 -1.120

Structure: COC(=O)CO[C@@H](C[C@H]1CO[C@@H](C#N)C1)S(C)(=O)=O

42
C14H19N3O6
H -3.663 3.422 0.010
C -2.693 2.956 0.164
H -0.153 5.274 -2.206
N 0.064 -1.510 -1.154
H 3.600 -5.564 -2.126
H -0.748 2.977 2.599
O 2.413 -5.317 -0.440
C -0.512 4.468 -0.266
H -2.406 2.396 -0.723
H 0.525 -1.546 2.121
C -1.075 2.721 1.597
C 1.552 0.166 1.332
H 2.347 0.108 2.069
H 0.719 -3.640 0.919
C -2.502 2.109 1.443
H 2.881 -7.028 -1.396
O 2.241 -3.406 -1.604
H -2.999 -0.953 -1.117
N -1.432 -0.997 0.351
H -1.938 4.670 1.270
H -0.946 3.682 -2.182
C 0.941 -1.220 1.163
H 1.876 -5.906 -2.357
C 2.176 -4.012 -0.566
C -1.539 3.857 0.659
C -0.896 4.661 -1.705
C 1.779 -3.416 0.769
H -2.558 1.028 1.354
C -0.152 -1.254 0.143
H 1.944 0.520 0.381
H 2.344 -3.905 1.563
O 2.030 -2.033 0.764
H -1.883 5.116 -1.782
C -0.064 1.833 0.935
C -1.957 -1.105 -0.900
O 0.567 4.804 0.174
N -1.093 -1.428 -1.845
H -3.140 2.453 2.254
C 2.713 -5.994 -1.671
O 0.126 1.758 -0.252
H 0.921 -1.828 -1.589
O 0.589 1.081 1.847

Structure: COC(=O)CO[C@@H](COC(=O)[C@@H]1CC[C@@H]1C(C)=O)c1ncn[nH]1

42
C14H19N3O6
O 2.483 0.133 -0.036
H -1.871 1.767 -3.241
N -1.648 -3.862 0.397
H 2.245 -0.498 3.023
H 1.224 -0.884 -3.770
H 0.178 -1.541 3.488
O -0.470 1.963 1.317
C -1.261 2.269 -2.490
N -1.498 -3.418 2.611
H -3.146 2.759 -1.331
H 0.396 1.728 -1.180
O -1.838 0.172 1.461
H -1.626 3.401 -0.656
C 3.485 0.557 -0.969
C -0.878 -2.475 1.924
O -0.280 -1.123 -1.749
H -0.704 3.077 -2.957
H -2.342 0.426 -0.859
H -2.110 -0.565 3.333
C 2.744 0.483 1.227
O 3.707 1.119 1.569
C -0.473 1.245 -1.636
C -2.079 2.589 -1.221
H -0.623 -2.159 -0.163
C -0.026 -0.048 -2.252
C -1.292 -0.171 2.737
H -2.509 -5.139 1.818
H 3.222 0.087 -1.910
C -1.950 -4.240 1.626
C 0.736 0.059 -3.545
H 0.035 0.300 -4.346
C -1.242 1.186 0.810
C -0.245 -1.261 2.518
H 1.461 0.871 -3.501
H 1.248 0.918 2.626
C 1.709 0.015 2.219
H 4.469 0.236 -0.642
N -0.957 -2.721 0.612
C -1.643 1.227 -0.631
H -0.869 0.711 3.211
H 3.478 1.641 -1.060
O 0.761 -0.834 1.620

Structure: COC(=O)CO[C@@H](COC(=O)[C@H]1CC[C@@H]1C(C)=O)c1ncn[nH]1

37
C10H18FNO6S
C -2.204 -1.345 -2.062
C 0.544 1.413 3.570
H 0.716 1.171 -0.557
H -2.515 -0.719 -1.227
H -2.484 -0.831 -2.978
N 1.252 1.697 -3.191
H 1.728 1.100 1.836
H 0.086 3.065 5.562
C 1.115 2.942 5.236
O 0.016 -0.069 1.800
O 1.158 2.574 3.852
H -0.145 -2.567 1.260
F 1.653 -0.924 0.501
H 1.592 2.177 5.843
O -0.007 0.721 4.376
H -2.758 -2.279 -2.002
C 0.285 -0.611 0.559
S -0.064 0.709 -3.298
H 1.918 1.504 -3.926
C -0.488 -1.907 0.466
C 0.668 1.145 2.088
H 0.758 -2.818 -1.008
H -0.995 0.726 -0.513
H -1.543 -1.697 0.635
O -1.207 1.528 -3.041
C 0.188 -0.401 -1.926
H -0.446 -2.145 -2.976
O 0.043 -0.067 -4.494
H 1.231 -0.710 -2.032
C -0.708 -1.643 -2.041
C -0.302 -2.571 -0.886
H 0.220 1.987 1.555
H 1.655 3.879 5.305
C 0.018 0.335 -0.602
O -1.071 -3.761 -0.858
H 0.963 2.664 -3.178
H -0.870 -4.270 -1.646

Structure: COC(=O)CO[C@@]1(F)C[C@@H](O)[C@@H](C)[C@@H](S(N)(=O)=O)C1

39
C10H17BF3NO7
O -1.619 2.069 1.368
H 0.209 -0.140 -4.664
H -2.359 -0.353 2.154
F -0.033 3.615 1.652
C -0.838 0.133 -4.753
H 3.244 -0.673 0.235
H 2.284 1.082 2.184
H 0.941 -0.363 -0.654
O -1.252 0.884 -3.601
C -1.280 -0.278 2.033
C -1.117 0.249 -2.439
H -0.996 0.791 -5.599
C -0.685 -1.583 1.520
H -1.440 -0.767 -4.847
C 2.627 0.176 0.530
O -1.697 0.406 -0.132
H -2.479 1.641 -1.568
C 1.152 -0.185 0.405
H 2.237 -4.407 0.459
N 0.405 0.997 0.872
O 0.887 -2.979 -0.871
C -1.037 2.929 2.218
C -1.540 1.158 -1.301
O 2.985 0.511 1.852
O -0.702 -0.877 -2.328
H -0.825 -2.367 2.265
H 0.306 -2.315 -1.258
C 0.818 -1.444 1.212
H -1.234 -1.885 0.627
H 1.356 -1.380 2.160
H 0.611 1.799 0.289
H -0.790 1.947 -1.209
C -0.997 0.806 1.018
H 2.853 1.007 -0.152
F -0.551 2.361 3.319
H -0.832 0.009 2.981
O 2.067 -3.654 1.030
B 1.278 -2.732 0.412
F -1.956 3.812 2.580

Structure: COC(=O)CO[C@@]1(OC(F)(F)F)CC[C@@H](B(O)O)[C@H](CO)N1